Reaction energies, computed (isolated molecules, 298.15 K, ±0.5 kcal/mol)

reaction	type	heat of reaction (kcal/mol)
CC#CN(C)C + chlorine, ClCl = CN(C)C#CCCl + hydrogen chloride, Cl	chlorination of a saturated carbon	-26.2
CC#CN(C)C + chlorine, ClCl = CC#CN(C)CCl + hydrogen chloride, Cl	chlorination of a saturated carbon	-32.4
CC#CN(C)C + hydrogen, [H][H] = CC=CN(C)C	hydrogenation of the C#C bond to C=C	-45.1
CC#CN(C)C + methane, C = dimethylaminoacetylene, C#CN(C)C + ethane, CC	exchange of groups with methane	5.6